Computed bond dissociation enthalpy by substituent (isolated molecules, 298.15 K, from a machine-learned potential, ±2 kJ/mol)

substituent: molecule, product, bond dissociation enthalpy (kJ/mol)
silyl: CC(=O)OCC(=O)CC(O)[SiH3], CC(=O)OCC(=O)[CH]C(O)[SiH3] + [H], 377.9
cyclobutyl: CC(=O)OCC(=O)CC(O)C1CCC1, CC(=O)OCC(=O)[CH]C(O)C1CCC1 + [H], 394.0
propargyl: C#CCC(O)CC(=O)COC(C)=O, C#CCC(O)[CH]C(=O)COC(C)=O + [H], 395.3
hydroxymethyl: CC(=O)OCC(=O)CC(O)CO, CC(=O)OCC(=O)[CH]C(O)CO + [H], 396.9
H: CC(=O)OCC(=O)CCO, CC(=O)OCC(=O)[CH]CO + [H], 398.8
fluoro: CC(=O)OCC(=O)CC(O)F, CC(=O)OCC(=O)[CH]C(O)F + [H], 405.0

vinyl: C=CC(CC(C)=O)(OC)OC, C=C[C](OC)OC + [CH2]C(C)=O, 290.3
ethynyl: C#CC(CC(C)=O)(OC)OC, C#C[C](OC)OC + [CH2]C(C)=O, 303.0
4-methylphenyl: COC(CC(C)=O)(OC)c1ccc(C)cc1, CO[C](OC)c1ccc(C)cc1 + [CH2]C(C)=O, 310.1
4-methoxyphenyl: COc1ccc(C(CC(C)=O)(OC)OC)cc1, CO[C](OC)c1ccc(OC)cc1 + [CH2]C(C)=O, 311.9
ethyl: CCC(CC(C)=O)(OC)OC, CC[C](OC)OC + [CH2]C(C)=O, 340.5
H: COC(CC(C)=O)OC, CO[CH]OC + [CH2]C(C)=O, 346.9